## Computed conformers (gas phase, atoms numbered as in the SMILES, hydrogens last, ±0.1 kcal/mol)

### CS/C=[N+](/C)[O-]

conformer,shape,energy above the lowest (kcal/mol)
1,C1-S2-C3-N4 48°,0.00
2,C1-S2-C3-N4 -180°,1.54

### O=S(=O)(Nc1nnon1)c1cncnn1

conformer,shape,energy above the lowest (kcal/mol)
1,O1-S2-N4-C5 -56°; S2-N4-C5-N6 -176°; O1-S2-C10-C11 -17°,0.00
2,O1-S2-N4-C5 53°; S2-N4-C5-N6 5°; O1-S2-C10-C11 19°,0.63